Reaction thermochemistry, calculated (gas phase, 298.15 K, ±2 kJ/mol):

reaction: type, heat of reaction (kJ/mol), Gibbs energy of reaction (kJ/mol), log10 K
- O=[N+]([O-])CP[SiH3] + 3 [H][H] -> NCP[SiH3] + 2 O: reduction of the nitro group with hydrogen, -428.9, -417.7, 73.2
- O=[N+]([O-])CP[SiH3] + ClCl -> O=[N+]([O-])C(Cl)P[SiH3] + Cl: chlorination of a saturated carbon, -95.0, -92.5, 16.2